Computed conformers (isolated molecules, atoms numbered as in the SMILES, hydrogens last, from a machine-learned potential, ±0.1 kcal/mol)

**C#CN1[C@@H](O)NC[C@@H]2NCC[C@]21N(C)C**

| conformer | shape | energy above the lowest (kcal/mol) |
| --- | --- | --- |
| 1 | N3-C4-O5-H18 69°; C11-C12-N13-C14 73° | 0.00 |
| 2 | N3-C4-O5-H18 -55°; C11-C12-N13-C14 76° | 0.58 |
| 3 | N3-C4-O5-H18 -51°; C11-C12-N13-C14 74° | 2.39 |
| 4 | N3-C4-O5-H18 -66°; C11-C12-N13-C14 -63° | 3.98 |

**C#CN1[C@@H](O)NC[C@H]2NCC[C@@]21N(C)C**

| conformer | shape | energy above the lowest (kcal/mol) |
| --- | --- | --- |
| 1 | N3-C4-O5-H18 49°; C11-C12-N13-C14 59°; hydrogen bond O5-H···N13 1.95 Å | 0.00 |
| 2 | N3-C4-O5-H18 49°; C11-C12-N13-C14 -66°; hydrogen bond O5-H···N13 1.92 Å | 1.35 |
| 3 | N3-C4-O5-H18 176°; C11-C12-N13-C14 -73° | 4.60 |
| 4 | N3-C4-O5-H18 50°; C11-C12-N13-C14 -69° | 5.57 |

**C#CN1[C@@H](O)NC[C@H]2NCC[C@]21N(C)C**

| conformer | shape | energy above the lowest (kcal/mol) |
| --- | --- | --- |
| 1 | N3-C4-O5-H18 -52°; C11-C12-N13-C14 39° | 0.00 |
| 2 | N3-C4-O5-H18 47°; C11-C12-N13-C14 171° | 0.98 |
| 3 | N3-C4-O5-H18 174°; C11-C12-N13-C14 -48° | 1.65 |
| 4 | N3-C4-O5-H18 176°; C11-C12-N13-C14 48° | 2.98 |

**C#CN1[C@@](N)(S(C)(=O)=O)[C@H]([Si](C)(C)CCC)[C@@H]2[C@@H](O)C[C@]21C**

| conformer | shape | energy above the lowest (kcal/mol) |
| --- | --- | --- |
| 1 | N3-C4-N5-H24 43°; N3-C4-S6-C7 -51°; C4-C10-Si11-C12 -175°; C10-Si11-C14-C15 57°; Si11-C14-C15-C16 177° | 0.00 |
| 2 | N3-C4-N5-H24 44°; N3-C4-S6-C7 -50°; C4-C10-Si11-C12 -176°; C10-Si11-C14-C15 56°; Si11-C14-C15-C16 177° | 0.29 |
| 3 | N3-C4-N5-H24 165°; N3-C4-S6-C7 -53°; C4-C10-Si11-C12 61°; C10-Si11-C14-C15 -41°; Si11-C14-C15-C16 -62° | 0.72 |
| 4 | N3-C4-N5-H24 55°; N3-C4-S6-C7 54°; C4-C10-Si11-C12 -64°; C10-Si11-C14-C15 -41°; Si11-C14-C15-C16 -61° | 1.21 |
| 5 | N3-C4-N5-H24 -64°; N3-C4-S6-C7 -53°; C4-C10-Si11-C12 71°; C10-Si11-C14-C15 -51°; Si11-C14-C15-C16 -180° | 1.27 |

**C#CN1[C@@](N)(S(C)(=O)=O)[C@H]([Si](C)(C)CCC)[C@H]2[C@@H](O)C[C@]21C**

| conformer | shape | energy above the lowest (kcal/mol) |
| --- | --- | --- |
| 1 | N3-C4-N5-H24 163°; N3-C4-S6-C7 -57°; C4-C10-Si11-C12 -68°; C10-Si11-C14-C15 145°; Si11-C14-C15-C16 66°; hydrogen bond O19-H···O8 1.91 Å | 0.00 |
| 2 | N3-C4-N5-H24 59°; N3-C4-S6-C7 175°; C4-C10-Si11-C12 177°; C10-Si11-C14-C15 -179°; Si11-C14-C15-C16 75°; hydrogen bond O19-H···O9 1.90 Å | 3.10 |
| 3 | N3-C4-N5-H24 61°; N3-C4-S6-C7 38°; C4-C10-Si11-C12 53°; C10-Si11-C14-C15 176°; Si11-C14-C15-C16 179° | 4.52 |
| 4 | N3-C4-N5-H24 -180°; N3-C4-S6-C7 42°; C4-C10-Si11-C12 -149°; C10-Si11-C14-C15 33°; Si11-C14-C15-C16 62° | 5.47 |
| 5 | N3-C4-N5-H24 61°; N3-C4-S6-C7 37°; C4-C10-Si11-C12 -127°; C10-Si11-C14-C15 166°; Si11-C14-C15-C16 -87° | 5.55 |

**C#CN1[C@@H]2[C@@H]([C@@H](C)N[C@@]34CCCCC[C@@H]3CNCC4)CS[C@@]21F**

| conformer | shape | energy above the lowest (kcal/mol) |
| --- | --- | --- |
| 1 | C4-C5-C6-C7 -73°; C5-C6-N8-C9 167°; C6-N8-C9-C10 -158°; N8 on C9 equatorial; C10 on C9 axial; C14 on C15 equatorial | 0.00 |
| 2 | C4-C5-C6-C7 58°; C5-C6-N8-C9 74°; C6-N8-C9-C10 30°; N8 on C9 equatorial; C10 on C9 axial; C14 on C15 equatorial | 0.45 |
| 3 | C4-C5-C6-C7 -71°; C5-C6-N8-C9 155°; C6-N8-C9-C10 78°; N8 on C9 equatorial; C10 on C9 axial; C14 on C15 equatorial | 0.80 |
| 4 | C4-C5-C6-C7 -69°; C5-C6-N8-C9 139°; C6-N8-C9-C10 55°; N8 on C9 equatorial; C10 on C9 axial; C14 on C15 equatorial | 1.98 |
| 5 | C4-C5-C6-C7 -67°; C5-C6-N8-C9 174°; C6-N8-C9-C10 -169°; N8 on C9 equatorial; C10 on C9 axial; C14 on C15 equatorial | 2.34 |